One bond to hydrogen stretched or pressed: computed positions (Å) and forces (eV/Å, ±0.009); atoms in the order of the SMILES, hydrogens last

| molecule | bond | relaxed length (Å) | length (Å) | force on H, away from its neighbour (eV/Å) | energy above the relaxed shape (eV) |
| --- | --- | --- | --- | --- | --- |
| C#CC(=C)/C=C\P(C)C | C4–H11 | 1.080 | 1.401 | -4.868 | 1.057 |
| CC[C@](N)(O)CCO | C1–H9 | 1.088 | 0.957 | 6.430 | 0.370 |

C#CC(=C)/C=C\P(C)C

{"atoms": ["C", "C", "C", "C", "C", "C", "P", "C", "C", "H", "H", "H", "H", "H", "H", "H", "H", "H", "H", "H"],
 "positions": [[-1.36, -1.499, 2.008], [-0.355, -0.834, 1.965], [0.843, -0.048, 1.951], [1.404, 0.314, 3.123], [1.476, 0.338, 0.69], [1.061, 0.141, -0.576], [-0.426, -0.685, -1.232], [-0.112, -0.331, -3.01], [-1.689, 0.619, -0.918], [-2.24, -2.095, 2.017], [0.827, -0.053, 4.346], [2.317, 0.892, 3.135], [2.417, 0.861, 0.829], [1.735, 0.513, -1.343], [0.732, -0.926, -3.357], [-0.988, -0.626, -3.589], [0.093, 0.725, -3.193], [-1.898, 0.675, 0.147], [-2.608, 0.34, -1.435], [-1.359, 1.594, -1.277]],
 "forces": [[-0.005, -0.011, -0.005], [-0.011, 0.002, -0.022], [-0.261, -0.179, 0.3], [-1.797, -1.133, 3.694], [0.098, 0.06, 0.002], [-0.005, 0.002, 0.035], [-0.013, -0.009, -0.009], [0.005, -0.012, -0.016], [-0.003, -0.007, -0.007], [0.016, 0.009, 0.0], [1.999, 1.268, -4.254], [-0.021, -0.009, 0.26], [-0.01, -0.005, -0.012], [0.004, -0.004, 0.008], [-0.007, 0.008, 0.005], [0.008, 0.003, 0.009], [0.0, 0.003, -0.002], [0.001, 0.004, 0.01], [0.0, 0.004, 0.0], [0.003, 0.005, 0.003]]}

CC[C@](N)(O)CCO

{"atoms": ["C", "C", "C", "N", "O", "C", "C", "O", "H", "H", "H", "H", "H", "H", "H", "H", "H", "H", "H", "H", "H"],
 "positions": [[-0.578, 0.147, -2.69], [0.485, 0.125, -1.601], [-0.075, 0.052, -0.185], [-0.805, -1.19, -0.013], [-0.901, 1.208, -0.036], [1.078, 0.103, 0.823], [0.697, -0.239, 2.247], [-0.393, 0.602, 2.643], [-0.173, 0.293, -3.545], [-1.297, 0.943, -2.509], [-1.116, -0.799, -2.749], [1.156, -0.723, -1.744], [1.084, 1.036, -1.66], [-1.53, -1.241, -0.716], [-1.285, -1.175, 0.878], [-1.084, 1.296, 0.905], [1.847, -0.605, 0.512], [1.505, 1.106, 0.787], [0.404, -1.288, 2.317], [1.553, -0.077, 2.904], [-0.627, 0.405, 3.55]],
 "forces": [[-2.619, -0.939, 5.46], [-0.051, -0.004, 0.092], [-0.009, 0.008, -0.013], [0.032, 0.015, -0.011], [0.011, -0.021, -0.011], [0.006, 0.003, 0.028], [-0.001, 0.008, -0.033], [-0.002, 0.006, -0.011], [2.742, 0.986, -5.732], [-0.035, -0.03, 0.094], [-0.054, -0.011, 0.096], [-0.008, 0.0, -0.005], [0.002, -0.005, -0.01], [-0.01, -0.001, -0.015], [-0.005, -0.003, 0.025], [-0.005, 0.006, 0.009], [0.002, 0.004, 0.005], [-0.003, -0.008, -0.003], [-0.005, -0.012, 0.0], [0.011, -0.002, 0.013], [-0.001, -0.001, 0.019]]}